**Computed conformers (gas phase, atoms numbered as in the SMILES, hydrogens last, ±0.1 kcal/mol)**

C[S@](=O)CC(=O)[C@@H](O)C(N)=O

| conformer | shape | ΔE (kcal/mol) |
| --- | --- | --- |
| 1 | C1-S2-C4-C5 50°; S2-C4-C5-O6 -100°; C4-C5-C7-O8 -81°; C5-C7-O8-H18 57°; C5-C7-C9-N10 -147°; hydrogen bond O8-H···O3 1.71 Å | 0.00 |
| 2 | C1-S2-C4-C5 68°; S2-C4-C5-O6 -83°; C4-C5-C7-O8 -37°; C5-C7-O8-H18 -39°; C5-C7-C9-N10 -128°; hydrogen bond O8-H···O3 1.77 Å | 0.65 |
| 3 | C1-S2-C4-C5 70°; S2-C4-C5-O6 -91°; C4-C5-C7-O8 99°; C5-C7-O8-H18 109°; C5-C7-C9-N10 69°; hydrogen bond O8-H···O11 1.95 Å; hydrogen bond N10-H···O3 1.96 Å | 0.79 |
| 4 | C1-S2-C4-C5 177°; S2-C4-C5-O6 129°; C4-C5-C7-O8 -38°; C5-C7-O8-H18 72°; C5-C7-C9-N10 -168°; hydrogen bond O8-H···O3 1.80 Å | 2.77 |

C[S@](=O)CC(=O)[C@H](O)S

| conformer | shape | ΔE (kcal/mol) |
| --- | --- | --- |
| 1 | C1-S2-C4-C5 54°; S2-C4-C5-O6 -109°; C4-C5-C7-O8 15°; C5-C7-O8-H16 -72°; C5-C7-S9-H17 75°; hydrogen bond O8-H···O3 1.91 Å | 0.00 |
| 2 | C1-S2-C4-C5 47°; S2-C4-C5-O6 -104°; C4-C5-C7-O8 0°; C5-C7-O8-H16 -59°; C5-C7-S9-H17 -48°; hydrogen bond O8-H···O3 1.76 Å | 0.44 |
| 3 | C1-S2-C4-C5 58°; S2-C4-C5-O6 -97°; C4-C5-C7-O8 -162°; C5-C7-O8-H16 -20°; C5-C7-S9-H17 56°; hydrogen bond O8-H···O6 2.06 Å | 0.98 |
| 4 | C1-S2-C4-C5 45°; S2-C4-C5-O6 -87°; C4-C5-C7-O8 33°; C5-C7-O8-H16 -157°; C5-C7-S9-H17 56° | 1.40 |
| 5 | C1-S2-C4-C5 59°; S2-C4-C5-O6 -97°; C4-C5-C7-O8 -163°; C5-C7-O8-H16 -25°; C5-C7-S9-H17 -157°; hydrogen bond O8-H···O6 2.11 Å | 2.06 |

17
C[S@](=O)CC(=O)[C@H](O)S conformer 1, 0.00 kcal/mol
C -1.494 -0.185 -1.570
S -0.589 1.271 -1.046
O 0.841 1.046 -1.418
C -0.713 1.013 0.744
C -0.210 -0.344 1.202
O -0.986 -1.187 1.584
C 1.300 -0.596 1.184
O 2.050 0.567 1.047
S 1.700 -1.892 -0.041
H -2.521 -0.100 -1.221
H -1.026 -1.087 -1.180
H -1.466 -0.179 -2.657
H -0.127 1.820 1.182
H -1.764 1.111 1.008
H 1.543 -1.049 2.144
H 1.934 0.876 0.134
H 1.526 -1.083 -1.096

17
C[S@](=O)CC(=O)[C@H](O)S conformer 2, 0.44 kcal/mol
C 1.751 -0.167 1.224
S 1.753 -0.557 -0.525
O 1.667 0.743 -1.250
C 0.112 -1.341 -0.621
C -0.986 -0.570 0.076
O -1.407 -0.929 1.151
C -1.540 0.676 -0.618
O -0.961 0.954 -1.843
S -1.349 2.118 0.510
H 0.996 0.592 1.418
H 1.556 -1.074 1.795
H 2.742 0.219 1.449
H -0.075 -1.436 -1.690
H 0.209 -2.320 -0.155
H -2.604 0.510 -0.781
H 0.001 1.083 -1.717
H -1.866 1.498 1.578

17
C[S@](=O)CC(=O)[C@H](O)S conformer 3, 0.98 kcal/mol
C 0.410 0.552 -2.378
S 1.034 -0.905 -1.537
O -0.094 -1.857 -1.420
C 1.277 -0.159 0.116
C -0.005 0.410 0.649
O -0.277 1.589 0.547
C -1.004 -0.534 1.289
O -2.256 0.050 1.363
S -0.307 -1.024 2.913
H -0.501 0.903 -1.900
H 1.176 1.325 -2.368
H 0.205 0.237 -3.398
H 1.644 -0.976 0.733
H 2.029 0.621 0.018
H -1.046 -1.461 0.714
H -2.113 1.003 1.284
H -0.172 0.226 3.376

17
C[S@](=O)CC(=O)[C@H](O)S conformer 4, 1.40 kcal/mol
C 1.556 1.628 0.657
S 1.083 0.155 1.561
O 1.756 -0.991 0.894
C -0.687 0.116 1.125
C -1.011 0.359 -0.332
O -1.158 1.482 -0.755
C -1.134 -0.840 -1.261
O -1.649 -1.929 -0.537
S 0.462 -1.180 -2.046
H 1.429 1.461 -0.410
H 2.603 1.796 0.895
H 0.948 2.467 0.989
H -1.027 -0.859 1.467
H -1.143 0.911 1.714
H -1.792 -0.538 -2.078
H -1.388 -2.732 -0.996
H 1.151 -1.308 -0.886

C[S@](=O)CC(=O)[C@@H](O)S

| conformer | shape | ΔE (kcal/mol) |
| --- | --- | --- |
| 1 | C1-S2-C4-C5 66°; S2-C4-C5-O6 -88°; C4-C5-C7-O8 -29°; C5-C7-O8-H16 -45°; C5-C7-S9-H17 67°; hydrogen bond O8-H···O3 1.78 Å | 0.00 |
| 2 | C1-S2-C4-C5 67°; S2-C4-C5-O6 -88°; C4-C5-C7-O8 -25°; C5-C7-O8-H16 -51°; C5-C7-S9-H17 -154°; hydrogen bond O8-H···O3 1.80 Å | 1.27 |
| 3 | C1-S2-C4-C5 177°; S2-C4-C5-O6 115°; C4-C5-C7-O8 -22°; C5-C7-O8-H16 72°; C5-C7-S9-H17 -75°; hydrogen bond O8-H···O3 1.88 Å | 1.32 |
| 4 | C1-S2-C4-C5 176°; S2-C4-C5-O6 94°; C4-C5-C7-O8 163°; C5-C7-O8-H16 18°; C5-C7-S9-H17 -56°; hydrogen bond O8-H···O6 2.06 Å | 1.85 |
| 5 | C1-S2-C4-C5 -176°; S2-C4-C5-O6 119°; C4-C5-C7-O8 -23°; C5-C7-O8-H16 65°; C5-C7-S9-H17 58°; hydrogen bond O8-H···O3 1.77 Å | 1.87 |

17
C[S@](=O)CC(=O)[C@@H](O)S conformer 1, 0.00 kcal/mol
C -1.806 1.449 -1.081
S -1.904 -0.074 -0.148
O -1.697 0.307 1.283
C -0.344 -0.827 -0.703
C 0.832 -0.021 -0.194
O 1.272 0.921 -0.813
C 1.435 -0.445 1.134
O 0.533 -1.056 1.999
S 2.653 -1.747 0.739
H -0.877 1.965 -0.855
H -1.875 1.217 -2.142
H -2.665 2.038 -0.769
H -0.353 -0.842 -1.791
H -0.342 -1.837 -0.298
H 1.946 0.415 1.569
H -0.291 -0.531 1.994
H 3.483 -0.932 0.076

17
C[S@](=O)CC(=O)[C@@H](O)S conformer 2, 1.27 kcal/mol
C -2.285 -0.008 1.265
S -1.755 -0.545 -0.357
O -0.978 -1.804 -0.140
C -0.528 0.762 -0.675
C 0.639 0.619 0.277
O 0.642 1.145 1.366
C 1.811 -0.232 -0.198
O 1.459 -1.181 -1.156
S 2.960 0.961 -0.966
H -2.814 0.938 1.167
H -2.961 -0.781 1.622
H -1.427 0.092 1.925
H -1.022 1.721 -0.528
H -0.216 0.632 -1.708
H 2.282 -0.676 0.680
H 0.690 -1.675 -0.812
H 3.502 0.032 -1.761

17
C[S@](=O)CC(=O)[C@@H](O)S conformer 3, 1.32 kcal/mol
C -1.629 0.097 -2.140
S -1.311 -0.181 -0.400
O -1.252 1.175 0.228
C 0.402 -0.730 -0.604
C 1.091 -1.003 0.727
O 1.441 -2.120 1.015
C 1.377 0.186 1.646
O 1.413 1.404 0.975
S 0.239 0.132 3.076
H -1.541 -0.845 -2.677
H -2.644 0.477 -2.214
H -0.920 0.836 -2.510
H 0.927 0.056 -1.148
H 0.379 -1.662 -1.168
H 2.359 0.004 2.080
H 0.501 1.631 0.729
H -0.832 0.544 2.383

17
C[S@](=O)CC(=O)[C@@H](O)S conformer 4, 1.85 kcal/mol
C -1.542 2.254 1.125
S -1.418 0.470 0.977
O -0.560 0.005 2.091
C -0.342 0.502 -0.497
C 0.041 -0.916 -0.827
O -0.577 -1.578 -1.631
C 1.225 -1.527 -0.103
O 1.215 -2.904 -0.219
S 2.731 -0.729 -0.782
H -0.543 2.670 1.231
H -2.126 2.447 2.021
H -2.053 2.657 0.252
H -0.905 0.932 -1.323
H 0.527 1.105 -0.240
H 1.209 -1.226 0.946
H 0.633 -3.106 -0.965
H 2.485 -1.057 -2.057

C[S@](=O)CC(=O)[C@@H](O)c1ccc(Cl)cc1

| conformer | shape | ΔE (kcal/mol) |
| --- | --- | --- |
| 1 | C1-S2-C4-C5 69°; S2-C4-C5-O6 -87°; C4-C5-C7-O8 -27°; C5-C7-O8-H22 -51°; C5-C7-C9-C10 -112°; hydrogen bond O8-H···O3 1.83 Å | 0.00 |
| 2 | C1-S2-C4-C5 45°; S2-C4-C5-O6 -104°; C4-C5-C7-O8 -74°; C5-C7-O8-H22 60°; C5-C7-C9-C10 -109°; hydrogen bond O8-H···O3 1.74 Å | 2.26 |
| 3 | C1-S2-C4-C5 179°; S2-C4-C5-O6 101°; C4-C5-C7-O8 -179°; C5-C7-O8-H22 -6°; C5-C7-C9-C10 -83°; hydrogen bond O8-H···O6 1.99 Å | 2.99 |